## Isomers of C7H12O4, calculated (isolated molecules, 298.15 K, from a machine-learned potential, ±0.2 kcal/mol)

isomer,enthalpy above the lowest of these (kcal/mol)
O=C(CCCO)[C@@H](O)[C@@H]1CO1,1.7
O=C(CCCO)[C@@H](O)[C@H]1CO1,0.0